Bonds broken and formed (calculated, isolated molecules, 298.15 K, bond dissociation enthalpies in kcal/mol, ±0.5 kcal/mol)

CCn1ccnn1 + hydrogen peroxide, OO -> water, O + OCCn1ccnn1
Broken: H-C in CCn1ccnn1 102.5, O-O in hydrogen peroxide, OO 50.1
Formed: H-O in water, O 118.6, C-O in OCCn1ccnn1 96.7
ΔH = 152.6 - 215.3 = -62.7 kcal/mol